# Effects of one substituent, calculated (gas phase, 298.15 K, from a machine-learned potential, ±3 kJ/mol)

## Bond dissociation enthalpy

| substituent | molecule | product | bond dissociation enthalpy (kJ/mol) |
| --- | --- | --- | --- |
| formyl | O=CC(CO)CC(F)F | O=C[CH]CO + [CH2]C(F)F | 345.1 |
| dimethylphosphino | CP(C)C(CO)CC(F)F | CP(C)[CH]CO + [CH2]C(F)F | 355.3 |
| hydroxy | OCC(O)CC(F)F | O[CH]CO + [CH2]C(F)F | 372.4 |
| methoxy | COC(CO)CC(F)F | CO[CH]CO + [CH2]C(F)F | 372.4 |
| H | OCCCC(F)F | [CH2]CO + [CH2]C(F)F | 387.0 |

## Hydrogenation of the C=N bond with [H][H]

| substituent | molecule | product | reaction enthalpy (kJ/mol) |
| --- | --- | --- | --- |
| chloromethyl | N#Cc1ccc(C(=N)CCCl)cc1 | N#Cc1ccc(C(N)CCCl)cc1 | -93.5 |
| ethynyl | C#CCC(=N)c1ccc(C#N)cc1 | C#CCC(N)c1ccc(C#N)cc1 | -88.1 |
| cyclobutyl | N#Cc1ccc(C(=N)CC2CCC2)cc1 | N#Cc1ccc(C(N)CC2CCC2)cc1 | -86.4 |
| 4-methylphenyl | Cc1ccc(CC(=N)c2ccc(C#N)cc2)cc1 | Cc1ccc(CC(N)c2ccc(C#N)cc2)cc1 | -86.0 |
| cyclopropyl | N#Cc1ccc(C(=N)CC2CC2)cc1 | N#Cc1ccc(C(N)CC2CC2)cc1 | -84.1 |